## Acidities (computed, gas phase, 298.15 K, ±0.5 kcal/mol)

### CC(=O)NCC=CN(C)C

ion formed,atom,deprotonation enthalpy (kcal/mol)
CC(=O)[N-]CC=CN(C)C,N,361.3
[CH2-]C(=O)NCC=CN(C)C,C,377.2

### O=CCCC(=O)F

ion formed,atom,deprotonation enthalpy (kcal/mol)
O=CC[CH-]C(=O)F,C,350.3
O=C[CH-]CC(=O)F,C,354.0

### COC(=O)c1cnc(O)cn1

ion formed,atom,deprotonation enthalpy (kcal/mol)
COC(=O)c1cnc([O-])cn1,O,329.5

### CN(C)c1ccc2nc(-c3ccccc3)[nH]c2c1

ion formed,atom,deprotonation enthalpy (kcal/mol)
CN(C)c1ccc2nc(-c3ccccc3)[n-]c2c1,N,337.0

### CC(=O)OC=NO

ion formed,atom,deprotonation enthalpy (kcal/mol)
[CH2-]C(=O)OC=NO,C,351.6
CC(=O)OC=N[O-],O,358.0

### OB(O)c1cc(C2CCC2)no1

ion formed,atom,deprotonation enthalpy (kcal/mol)
[O-]B(O)c1cc(C2CCC2)no1,O,348.4

### CS(=O)(=O)c1ccc(O)cc1

ion formed,atom,deprotonation enthalpy (kcal/mol)
CS(=O)(=O)c1ccc([O-])cc1,O,331.0
[CH2-]S(=O)(=O)c1ccc(O)cc1,C,364.6

### N#CC1CCC(Br)CC1

ion formed,atom,deprotonation enthalpy (kcal/mol)
N#C[C-]1CCC(Br)CC1,C,367.9

### CC(=O)ON1CCOC(C(C)C)C1

ion formed,atom,deprotonation enthalpy (kcal/mol)
[CH2-]C(=O)ON1CCOC(C(C)C)C1,C,368.2

### CSc1ccc2c(C#N)c[nH]c2c1

ion formed,atom,deprotonation enthalpy (kcal/mol)
CSc1ccc2c(C#N)c[n-]c2c1,N,328.1